Geometry, calculated (gas phase, Å, at the energy minimum):

26
C10H11NO4
C 1.8477 -0.5427 -0.7936
O -0.9060 3.0042 1.7811
H -1.5334 -0.5721 -1.1661
C -0.5911 -0.0235 -1.1170
C -1.8253 2.0976 -0.7784
C 1.2623 -2.9835 0.3925
O -1.3245 2.9003 -1.7320
O -2.9906 2.0725 -0.4802
H 3.9038 -1.0444 -0.4575
O -1.6779 1.6303 3.2705
C 0.5149 -0.9341 -0.6565
N -1.2617 1.8982 2.1576
H 0.1715 1.7500 -0.1512
H 1.0280 -3.9335 0.8512
H -0.4483 0.0676 1.6259
C 2.5854 -2.5828 0.2545
H 3.3849 -3.2190 0.6059
C 2.8765 -1.3595 -0.3419
C -0.7660 1.1984 -0.1906
H -0.3754 0.3460 -2.1200
C 0.2342 -2.1617 -0.0607
H -2.1562 0.2944 1.2024
H -0.7954 -2.4794 0.0469
H 2.0799 0.4058 -1.2622
H -2.0655 3.4168 -2.0738
C -1.1716 0.7541 1.1931
SMILES: O=C(O)[C@H](Cc1ccccc1)C[N+](=O)[O-]

25
C8H9BrN6O
N 2.1450 1.7560 1.0534
H -1.6513 -0.4939 2.5834
H 2.7885 2.5289 1.1619
N -1.1847 -1.0468 -1.4224
C -2.6366 -2.4420 0.4464
H 0.9616 0.9506 -3.9966
N 2.1717 1.9465 -2.6584
C 0.4508 0.4562 -1.9583
C -0.8383 -0.8511 -0.0867
N 0.0712 0.0044 0.3583
C 0.7417 0.6724 -0.6062
H -1.6743 -2.2590 2.7551
Br 3.8642 3.3529 -1.0190
C 1.7755 1.5930 -0.2854
H -0.1548 -1.4173 2.3939
N -0.5436 -0.4041 -2.3283
C 1.1934 1.1210 -2.9536
N -1.4978 -1.6139 0.8020
H -3.5588 -2.0014 0.8297
H 0.5645 1.2622 1.9465
O 1.0212 2.1110 1.8704
H -2.5115 -3.4295 0.8875
C 2.4316 2.1650 -1.3586
H -2.7027 -2.5310 -0.6297
C -1.2264 -1.4301 2.2145
SMILES: CN(C)c1nnc2cnc(Br)c(NO)c2n1

31
C13H17N
C -0.3451 1.7573 -1.7326
C -1.1964 0.4995 -1.5855
C 0.6540 -2.4372 3.4529
N -0.9017 -4.1063 2.6951
C 0.6391 -1.7946 2.2169
H -0.1231 -4.0802 4.5955
H -0.5739 -0.3953 -1.5709
H -1.7752 0.5242 -0.6606
H -0.2288 -1.8901 0.2455
H 1.1431 0.7844 -2.9925
H -1.8784 3.0680 -0.9335
C -0.1244 -3.5734 3.6389
H 1.2633 -2.0590 4.2627
C -0.9105 -3.4835 1.5103
H -1.8927 0.4123 -2.4204
H -1.9162 2.9012 -2.6908
H -1.5439 -3.9230 0.7506
H -0.6731 3.8946 -1.9258
C 1.4936 0.7940 -0.2253
H 1.1472 2.8502 -0.6382
H -0.0727 2.0951 0.3805
C 1.4503 -0.5897 2.0006
H 2.0583 -0.2544 2.8337
C 0.4967 1.6623 -3.0027
H 1.1235 2.5476 -3.1225
C 0.5560 1.9400 -0.4983
C 1.4801 0.0954 0.8790
H -0.1482 1.5856 -3.8790
C -1.2568 2.9783 -1.8255
H 2.2293 0.5422 -0.9827
C -0.1736 -2.3454 1.2245
SMILES: CC(C)(C)CC=C=Cc1ccncc1

24
C9H10ClNO2S
H 4.3288 0.1843 1.8355
C -1.3041 0.3562 -2.1696
C 1.2090 1.0158 2.8941
C -3.2183 -1.3076 -0.9943
S -2.0227 -1.2833 -2.2890
H -0.5341 1.0929 1.6439
N -0.7512 0.5711 -0.8609
H -0.5747 0.3651 -2.9872
H 3.0987 -0.0315 -0.3096
H -3.9898 -0.5745 -1.2112
Cl 3.4281 0.9073 4.4235
C 2.5726 0.2654 0.5882
C 2.5773 0.7571 2.9273
C 0.5266 0.8954 1.6962
C 3.2688 0.3819 1.7848
C 0.5051 0.3840 -0.7468
O -0.9930 -2.2285 -1.9702
H -2.7155 -1.0936 -0.0558
H -3.6344 -2.3122 -0.9933
H 1.1228 0.1110 -1.6080
H 0.6979 1.3062 3.7998
H -2.1019 1.0659 -2.3792
C 1.2035 0.5194 0.5324
O -2.6996 -1.3478 -3.5506
SMILES: CS(=O)(=O)C/N=C/c1ccc(Cl)cc1